Enthalpies of isomers of C18H27NO2S2 (computed, isolated molecules, 298.15 K, ±0.3 kcal/mol)

| isomer | enthalpy above the lowest of these (kcal/mol) |
| --- | --- |
| CO[C@@H]1Cc2c(CCOC[C@H]3CCCCCS3)ccc(N)c2S1 | 0.0 |
| CO[C@@H]1Cc2c(CCOC[C@@H]3CCCCCS3)ccc(N)c2S1 | 1.7 |